# Calculated enthalpies of isomers of C11H14ClNO (isolated molecules, 298.15 K, from a machine-learned potential, ±1 kJ/mol)

| isomer | relative enthalpy (kJ/mol) |
| --- | --- |
| CN(/C=C\CCl)COc1ccccc1 | 12.4 |
| CN(/C=C/CCl)COc1ccccc1 | 0.0 |